**Computed bond dissociation enthalpies (gas phase, 298.15 K, some bonds left out, ±0.4 kcal/mol)**

NC(=S)CB(O)O:

bond	radicals formed	bond dissociation enthalpy (kcal/mol)
C-C	N[C]=S + [CH2]B(O)O	86.2
C-H	NC(=S)[CH]B(O)O + hydrogen atom, [H]	89.1
N-H	[NH]C(=S)CB(O)O + hydrogen atom, [H]	95.4
C-B	[CH2]C(N)=S + O[B]O	99.6
C-N	amino radical, [NH2] + OB(O)C[C]=S	100.4
O-H	NC(=S)CB([O])O + hydrogen atom, [H]	110.1
B-O	NC(=S)C[B]O + hydroxyl radical, [OH]	149.6

[SiH3]N1C=CC=CC1:

bond	radicals formed	bond dissociation enthalpy (kcal/mol)
N-Si	[SiH3] + C1=CC[N]C=C1	74.1
Si-H	[SiH2]N1C=CC=CC1 + hydrogen atom, [H]	89.8
C-H	[SiH3]N1[C]=CC=CC1 + hydrogen atom, [H]	108.4
C-H	[SiH3]N1C=C[C]=CC1 + hydrogen atom, [H]	110.9
C-H	[SiH3]N1C=CC=[C]C1 + hydrogen atom, [H]	111.7
C-H	[SiH3]N1C=[C]C=CC1 + hydrogen atom, [H]	115.5

C#CCCCCCS:

bond	radicals formed	bond dissociation enthalpy (kcal/mol)
C-S	C#CCCCC[CH2] + sulfanyl radical, [SH]	74.7
C-C	C#C[CH2] + [CH2]CCCS	78.5
C-C	C#CCCC[CH2] + [CH2]S	83.2
S-H	C#CCCCCC[S] + hydrogen atom, [H]	86.8
C-C	C#CCC[CH2] + [CH2]CS	88.4
C-H	C#C[CH]CCCCS + hydrogen atom, [H]	89.4
C-C	C#CC[CH2] + [CH2]CCS	90.0
C-H	C#CCCCC[CH]S + hydrogen atom, [H]	94.0
C-H	C#CCCC[CH]CS + hydrogen atom, [H]	98.1
C-H	C#CCC[CH]CCS + hydrogen atom, [H]	98.8
C-H	C#CC[CH]CCCS + hydrogen atom, [H]	100.0
C-C	[C]#C + [CH2]CCCCS	125.3
C-H	[C]#CCCCCCS + hydrogen atom, [H]	133.2

C=CCC1C=COC1:

bond	radicals formed	bond dissociation enthalpy (kcal/mol)
C-C	allyl radical, [CH2]C=C + [CH]1C=COC1	57.4
C-H	C=CC[C]1C=COC1 + hydrogen atom, [H]	81.5
C-H	C=C[CH]C1C=COC1 + hydrogen atom, [H]	85.8
C-H	C=CCC1[CH]OC=C1 + hydrogen atom, [H]	93.9
C-C	vinyl radical, [CH]=C + [CH2]C1C=COC1	100.7
C-H	C=[C]CC1C=COC1 + hydrogen atom, [H]	107.3
C-H	[CH]=CCC1C=COC1 + hydrogen atom, [H]	111.2
C-H	C=CCC1C=[C]OC1 + hydrogen atom, [H]	116.0
C-H	C=CCC1[C]=COC1 + hydrogen atom, [H]	118.4

CCC1CN(C(C)=O)C1:

bond	radicals formed	bond dissociation enthalpy (kcal/mol)
C-C	CCC1CN([C]=O)C1 + methyl radical, [CH3]	87.9
C-C	methyl radical, [CH3] + [CH2]C1CN(C(C)=O)C1	89.4
C-C	ethyl radical, [CH2]C + CC(=O)N1C[CH]C1	91.5
C-N	CCC1C[N]C1 + acetyl radical, C[C]=O	91.7
C-H	CCC1[CH]N(C(C)=O)C1 + hydrogen atom, [H]	94.4
C-H	[CH2]C(=O)N1CC(CC)C1 + hydrogen atom, [H]	98.2
C-H	C[CH]C1CN(C(C)=O)C1 + hydrogen atom, [H]	98.7
C-H	CC[C]1CN(C(C)=O)C1 + hydrogen atom, [H]	100.2
C-H	[CH2]CC1CN(C(C)=O)C1 + hydrogen atom, [H]	101.6

NC(=O)C1CCC(F)C1:

bond	radicals formed	bond dissociation enthalpy (kcal/mol)
C-C	N[C]=O + FC1C[CH]CC1	85.0
C-H	NC(=O)[C]1CCC(F)C1 + hydrogen atom, [H]	90.8
C-H	NC(=O)C1[CH]CC(F)C1 + hydrogen atom, [H]	97.6
C-H	NC(=O)C1C[CH]C(F)C1 + hydrogen atom, [H]	97.9
C-H	NC(=O)C1[CH]C(F)CC1 + hydrogen atom, [H]	98.3
C-N	amino radical, [NH2] + O=[C]C1CCC(F)C1	99.0
C-H	NC(=O)C1CC[C](F)C1 + hydrogen atom, [H]	100.1
N-H	[NH]C(=O)C1CCC(F)C1 + hydrogen atom, [H]	112.5
C-F	NC(=O)C1C[CH]CC1 + fluorine atom, [F]	114.3

N=CCCN:

bond	radicals formed	bond dissociation enthalpy (kcal/mol)
C-C	[CH2]C=N + [CH2]N	72.7
C-N	[CH2]CC=N + amino radical, [NH2]	86.8
C-H	N=C[CH]CN + hydrogen atom, [H]	89.3
N-H	[N]=CCCN + hydrogen atom, [H]	89.6
C-C	[CH]=N + [CH2]CN	90.1
C-H	N=CC[CH]N + hydrogen atom, [H]	92.1
C-H	N=[C]CCN + hydrogen atom, [H]	95.1
N-H	[NH]CCC=N + hydrogen atom, [H]	99.9

O=CCC=CS:

bond	radicals formed	bond dissociation enthalpy (kcal/mol)
C-C	formyl radical, [CH]=O + [CH2]C=CS	66.2
C-H	O=C[CH]C=CS + hydrogen atom, [H]	77.2
S-H	O=CCC=C[S] + hydrogen atom, [H]	80.1
C-S	[CH]=CCC=O + sulfanyl radical, [SH]	87.2
C-H	O=[C]CC=CS + hydrogen atom, [H]	89.6
C-C	[CH2]C=O + [CH]=CS	94.0
C-H	O=CCC=[C]S + hydrogen atom, [H]	105.3
C-H	O=CC[C]=CS + hydrogen atom, [H]	108.7